Heats of reaction (calculated, isolated molecules, 298.15 K, machine-learned potential, ±0.5 kcal/mol)

{"reaction": "OC1CCC1 → OC1=CCC1 + [H][H]", "type": "reverse of the hydrogenation of the C=C bond", "delta_h_kcal_per_mol": 27.9}
{"reaction": "OC1(O)CCC1 → OC1=CCC1 + O", "type": "reverse of the addition of water to the C=C bond", "delta_h_kcal_per_mol": 19.4}
{"reaction": "O=CC1=CCC1 + [H][H] → OCC1=CCC1", "type": "reverse of the loss of hydrogen from the alcohol", "delta_h_kcal_per_mol": -14.9}
{"reaction": "OCC1(O)CCC1 → OCC1=CCC1 + O", "type": "reverse of the addition of water to the C=C bond", "delta_h_kcal_per_mol": 18.6}
{"reaction": "OCC(Cl)C1C=C(Br)C1 + Cl → OCCC1C=C(Br)C1 + ClCl", "type": "reverse of the chlorination of a saturated carbon", "delta_h_kcal_per_mol": 32.5}
{"reaction": "OCCC1CC(Br)C1 → OCCC1C=C(Br)C1 + [H][H]", "type": "reverse of the hydrogenation of the C=C bond", "delta_h_kcal_per_mol": 33.0}